# Bond strengths (computed, gas phase, 298.15 K, from a machine-learned potential, ±0.5 kcal/mol)

## SC=Cc1ccccn1

bond: radicals formed | bond dissociation enthalpy (kcal/mol)
- C-S: sulfanyl radical, [SH] + [CH]=Cc1ccccn1 | 90.5
- C-C: [CH]=CS + [c]1ccccn1 | 115.5
- S-H: [S]C=Cc1ccccn1 + hydrogen atom, [H] | 80.3
- C-H: S[C]=Cc1ccccn1 + hydrogen atom, [H] | 107.1
- C-H: SC=[C]c1ccccn1 + hydrogen atom, [H] | 109.3
- C-H: SC=Cc1[c]cccn1 + hydrogen atom, [H] | 113.2
- C-H: SC=Cc1c[c]ccn1 + hydrogen atom, [H] | 112.0
- C-H: SC=Cc1cc[c]cn1 + hydrogen atom, [H] | 113.9
- C-H: SC=Cc1ccc[c]n1 + hydrogen atom, [H] | 107.4

## C#CCCC(=C)O

- C-C: [C]#C + [CH2]CC(=C)O | 125.5
- C-C: C#C[CH2] + [CH2]C(=C)O | 66.6
- C-C: C#CC[CH2] + C=[C]O | 102.6
- C-O: C#CCC[C]=C + hydroxyl radical, [OH] | 109.7
- C-H: [C]#CCCC(=C)O + hydrogen atom, [H] | 133.3
- C-H: C#C[CH]CC(=C)O + hydrogen atom, [H] | 89.6
- C-H: C#CC[CH]C(=C)O + hydrogen atom, [H] | 90.0
- C-H: [CH]=C(O)CCC#C + hydrogen atom, [H] | 113.6
- O-H: C#CCCC(=C)[O] + hydrogen atom, [H] | 84.4

## C=CNC(C=C)CCl

- C-N: vinyl radical, [CH]=C + C=CC([NH])CCl | 100.6
- C-N: C=C[NH] + C=C[CH]CCl | 58.7
- C-C: C=CN[CH]CCl + vinyl radical, [CH]=C | 89.4
- C-C: C=C[CH]NC=C + [CH2]Cl | 67.0
- C-Cl: [CH2]C(C=C)NC=C + chlorine atom, [Cl] | 86.2
- C-H: [CH]=CNC(C=C)CCl + hydrogen atom, [H] | 112.5
- C-H: C=[C]NC(C=C)CCl + hydrogen atom, [H] | 108.3
- N-H: C=C[N]C(C=C)CCl + hydrogen atom, [H] | 86.7
- C-H: C=CN[C](C=C)CCl + hydrogen atom, [H] | 79.9
- C-H: C=[C]C(CCl)NC=C + hydrogen atom, [H] | 108.8
- C-H: [CH]=CC(CCl)NC=C + hydrogen atom, [H] | 111.4
- C-H: C=CNC([CH]Cl)C=C + hydrogen atom, [H] | 99.0

## COC1CCCC1F

- C-O: methyl radical, [CH3] + [O]C1CCCC1F | 83.1
- C-O: methoxy radical, C[O] + FC1[CH]CCC1 | 83.8
- C-F: COC1[CH]CCC1 + fluorine atom, [F] | 113.0
- C-H: [CH2]OC1CCCC1F + hydrogen atom, [H] | 95.7
- C-H: CO[C]1CCCC1F + hydrogen atom, [H] | 92.8
- C-H: COC1[CH]CCC1F + hydrogen atom, [H] | 97.6
- C-H: COC1C[CH]CC1F + hydrogen atom, [H] | 97.3
- C-H: COC1CC[CH]C1F + hydrogen atom, [H] | 98.0
- C-H: COC1CCC[C]1F + hydrogen atom, [H] | 98.9

## CC(=O)c1cc(O)no1

- C-C: methyl radical, [CH3] + O=[C]c1cc(O)no1 | 88.9
- C-C: acetyl radical, C[C]=O + Oc1c[c]on1 | 102.9
- C-O: CC(=O)c1c[c]no1 + hydroxyl radical, [OH] | 117.7
- C-H: [CH2]C(=O)c1cc(O)no1 + hydrogen atom, [H] | 95.8
- C-H: CC(=O)c1[c]c(O)no1 + hydrogen atom, [H] | 123.5
- O-H: CC(=O)c1cc([O])no1 + hydrogen atom, [H] | 94.9

## CCC1CCOC1

- C-C: methyl radical, [CH3] + [CH2]C1CCOC1 | 89.2
- C-C: ethyl radical, [CH2]C + [CH]1CCOC1 | 86.6
- C-H: [CH2]CC1CCOC1 + hydrogen atom, [H] | 101.4
- C-H: C[CH]C1CCOC1 + hydrogen atom, [H] | 98.7
- C-H: CC[C]1CCOC1 + hydrogen atom, [H] | 96.5
- C-H: CCC1[CH]COC1 + hydrogen atom, [H] | 98.1
- C-H: CCC1C[CH]OC1 + hydrogen atom, [H] | 93.2
- C-H: CCC1[CH]OCC1 + hydrogen atom, [H] | 93.3

## C=COC(C=C)C1CO1

- C-O: vinyl radical, [CH]=C + C=CC([O])C1CO1 | 101.1
- C-O: C=C[O] + C=C[CH]C1CO1 | 49.3
- C-C: C=CO[CH]C1CO1 + vinyl radical, [CH]=C | 95.6
- C-C: C=C[CH]OC=C + [CH]1CO1 | 78.7
- C-H: [CH]=COC(C=C)C1CO1 + hydrogen atom, [H] | 112.8
- C-H: C=[C]OC(C=C)C1CO1 + hydrogen atom, [H] | 108.8
- C-H: C=CO[C](C=C)C1CO1 + hydrogen atom, [H] | 81.9
- C-H: C=[C]C(OC=C)C1CO1 + hydrogen atom, [H] | 109.8
- C-H: [CH]=CC(OC=C)C1CO1 + hydrogen atom, [H] | 111.7
- C-H: C=COC(C=C)[C]1CO1 + hydrogen atom, [H] | 104.2
- C-H: C=COC(C=C)C1[CH]O1 + hydrogen atom, [H] | 103.7

## Fc1ccc(S)s1

- C-F: fluorine atom, [F] + Sc1cc[c]s1 | 123.4
- C-S: Fc1cc[c]s1 + sulfanyl radical, [SH] | 92.3
- C-H: Fc1[c]cc(S)s1 + hydrogen atom, [H] | 117.7
- C-H: Fc1c[c]c(S)s1 + hydrogen atom, [H] | 116.2
- S-H: Fc1ccc([S])s1 + hydrogen atom, [H] | 73.6